**Computed conformers (isolated molecules, atoms numbered as in the SMILES, hydrogens last, machine-learned potential, ±0.4 kJ/mol)**

OB(O)C1=CCC[C@H]1Oc1ccccc1

| conformer | shape | ΔE (kJ/mol) |
| --- | --- | --- |
| 1 | H16-O1-B2-O3 180°; O1-B2-O3-H17 0°; O1-B2-C4-C5 -178°; C7-C8-O9-C10 -148°; C8-O9-C10-C11 -5° | 0.00 |
| 2 | H16-O1-B2-O3 -179°; O1-B2-O3-H17 -180°; O1-B2-C4-C5 -180°; C7-C8-O9-C10 -144°; C8-O9-C10-C11 -6° | 13.13 |
| 3 | H16-O1-B2-O3 -3°; O1-B2-O3-H17 -1°; O1-B2-C4-C5 161°; C7-C8-O9-C10 -126°; C8-O9-C10-C11 -26° | 20.24 |

C[C@H]1COC[C@H]([N+](=O)[O-])[C@H]1S(C)(=O)=O

| conformer | shape | ΔE (kJ/mol) |
| --- | --- | --- |
| 1 | C5-C6-N7-O8 101°; C6-C10-S11-C12 -82°; C1 on C2 axial; N7 on C6 equatorial; S11 on C10 equatorial | 0.00 |
| 2 | C5-C6-N7-O8 -133°; C6-C10-S11-C12 -150°; C1 on C2 equatorial; N7 on C6 axial; S11 on C10 axial | 3.23 |
| 3 | C5-C6-N7-O8 -57°; C6-C10-S11-C12 41°; C1 on C2 axial; N7 on C6 equatorial; S11 on C10 equatorial | 10.54 |
| 4 | C5-C6-N7-O8 107°; C6-C10-S11-C12 176°; C1 on C2 axial; N7 on C6 equatorial; S11 on C10 equatorial | 14.64 |
| 5 | C5-C6-N7-O8 80°; C6-C10-S11-C12 -80° | 17.94 |

C[C@H]1COC[C@H]([N+](=O)[O-])[C@@H]1S(C)(=O)=O

| conformer | shape | ΔE (kJ/mol) |
| --- | --- | --- |
| 1 | C5-C6-N7-O8 -109°; C6-C10-S11-C12 -99°; C1 on C2 equatorial; N7 on C6 axial; S11 on C10 equatorial | 0.00 |
| 2 | C5-C6-N7-O8 20°; C6-C10-S11-C12 110°; C1 on C2 axial; N7 on C6 equatorial; S11 on C10 axial | 5.07 |
| 3 | C5-C6-N7-O8 65°; C6-C10-S11-C12 130°; C1 on C2 equatorial; N7 on C6 axial; S11 on C10 equatorial | 9.96 |
| 4 | C5-C6-N7-O8 -117°; C6-C10-S11-C12 -103° | 18.44 |
| 5 | C5-C6-N7-O8 -26°; C6-C10-S11-C12 -51°; C1 on C2 axial; N7 on C6 equatorial; S11 on C10 axial | 24.66 |

C[C@H]1COC[C@@H]([N+](=O)[O-])[C@@H]1S(C)(=O)=O

| conformer | shape | ΔE (kJ/mol) |
| --- | --- | --- |
| 1 | C5-C6-N7-O8 98°; C6-C10-S11-C12 122°; C1 on C2 equatorial; N7 on C6 equatorial; S11 on C10 equatorial | 0.00 |
| 2 | C5-C6-N7-O8 81°; C6-C10-S11-C12 55°; C1 on C2 equatorial; N7 on C6 equatorial; S11 on C10 equatorial | 1.80 |
| 3 | C5-C6-N7-O8 148°; C6-C10-S11-C12 159°; C1 on C2 axial; N7 on C6 axial; S11 on C10 axial | 4.65 |
| 4 | C5-C6-N7-O8 -68°; C6-C10-S11-C12 143° | 17.31 |
| 5 | C5-C6-N7-O8 117°; C6-C10-S11-C12 -68° | 20.53 |

CC[C@H](C)C(=O)OO

| conformer | shape | ΔE (kJ/mol) |
| --- | --- | --- |
| 1 | C1-C2-C3-C4 -179°; C2-C3-C5-O6 58°; C3-C5-O7-O8 -180°; C5-O7-O8-H18 0°; hydrogen bond O8-H···O6 1.83 Å | 0.00 |
| 2 | C1-C2-C3-C4 -64°; C2-C3-C5-O6 69°; C3-C5-O7-O8 178°; C5-O7-O8-H18 1°; hydrogen bond O8-H···O6 1.83 Å | 3.68 |
| 3 | C1-C2-C3-C4 61°; C2-C3-C5-O6 100°; C3-C5-O7-O8 177°; C5-O7-O8-H18 2°; hydrogen bond O8-H···O6 1.84 Å | 4.88 |
| 4 | C1-C2-C3-C4 -64°; C2-C3-C5-O6 -72°; C3-C5-O7-O8 -178°; C5-O7-O8-H18 0°; hydrogen bond O8-H···O6 1.82 Å | 7.54 |

NN[C@@H]1C[C@H](S(=O)(=O)C2CCCCC2)C1

| conformer | shape | ΔE (kJ/mol) |
| --- | --- | --- |
| 1 | H16-N1-N2-C3 33°; N1-N2-C3-C4 -63°; C4-C5-S6-O7 -52°; C5-S6-C9-C10 -61°; S6 on C9 equatorial | 0.00 |
| 2 | H16-N1-N2-C3 32°; N1-N2-C3-C4 -63°; C4-C5-S6-O7 179°; C5-S6-C9-C10 -177°; S6 on C9 equatorial | 0.66 |
| 3 | H16-N1-N2-C3 33°; N1-N2-C3-C4 -62°; C4-C5-S6-O7 -164°; C5-S6-C9-C10 66°; S6 on C9 equatorial | 3.15 |
| 4 | H16-N1-N2-C3 -31°; N1-N2-C3-C4 -77°; C4-C5-S6-O7 58°; C5-S6-C9-C10 60°; S6 on C9 equatorial | 5.81 |
| 5 | H16-N1-N2-C3 -155°; N1-N2-C3-C4 178°; C4-C5-S6-O7 -70°; C5-S6-C9-C10 -175°; S6 on C9 equatorial | 7.48 |